Bond dissociation enthalpies of O=C(O)c1cc(=O)[nH]c(=O)[nH]1, calculated (gas phase, 298.15 K, ±2 kJ/mol)

| bond | radicals formed | bond dissociation enthalpy (kJ/mol) |
| --- | --- | --- |
| C-O | O=[C]c1cc(=O)[nH]c(=O)[nH]1 + hydroxyl radical ([OH]) | 466.8 |
| C-C | O=[C]O + O=c1c[c][nH]c(=O)[nH]1 | 442.8 |
| O-H | [O]C(=O)c1cc(=O)[nH]c(=O)[nH]1 + hydrogen atom ([H]) | 475.0 |
| C-H | O=C(O)c1[c]c(=O)[nH]c(=O)[nH]1 + hydrogen atom ([H]) | 504.1 |
| N-H | O=C1C=C(C(=O)O)NC(=O)[N]1 + hydrogen atom ([H]) | 513.7 |
| N-H | O=C1C=C(C(=O)O)[N]C(=O)N1 + hydrogen atom ([H]) | 428.7 |